Bond dissociation enthalpy by substituent, calculated (gas phase, 298.15 K, ±2 kJ/mol):

| substituent | molecule | product | bond dissociation enthalpy (kJ/mol) |
| --- | --- | --- | --- |
| methyl | CC(=O)CC=O | CC(=O)[CH]C=O + [H] | 374.3 |
| propargyl | C#CCC(=O)CC=O | C#CCC(=O)[CH]C=O + [H] | 378.3 |
| phenoxy | O=CCC(=O)Oc1ccccc1 | O=C[CH]C(=O)Oc1ccccc1 + [H] | 380.5 |
| 4-aminophenyl | Nc1ccc(C(=O)CC=O)cc1 | Nc1ccc(C(=O)[CH]C=O)cc1 + [H] | 376.8 |
| chloro | O=CCC(=O)Cl | O=C[CH]C(=O)Cl + [H] | 396.1 |
| carboxy | O=CCC(=O)C(=O)O | O=C[CH]C(=O)C(=O)O + [H] | 376.6 |
| acetoxy | CC(=O)OC(=O)CC=O | CC(=O)OC(=O)[CH]C=O + [H] | 386.4 |
| fluoromethyl | O=CCC(=O)CF | O=C[CH]C(=O)CF + [H] | 378.1 |
| dihydroxyboryl | O=CCC(=O)B(O)O | O=C[CH]C(=O)B(O)O + [H] | 372.0 |
| 4-chlorophenyl | O=CCC(=O)c1ccc(Cl)cc1 | O=C[CH]C(=O)c1ccc(Cl)cc1 + [H] | 377.2 |
| acetyl | CC(=O)C(=O)CC=O | CC(=O)C(=O)[CH]C=O + [H] | 378.0 |
| fluoro | O=CCC(=O)F | O=C[CH]C(=O)F + [H] | 382.2 |
| nitro | O=CCC(=O)[N+](=O)[O-] | O=C[CH]C(=O)[N+](=O)[O-] + [H] | 397.1 |
| formyl | O=CCC(=O)C=O | O=C[CH]C(=O)C=O + [H] | 376.7 |
| cyano | N#CC(=O)CC=O | N#CC(=O)[CH]C=O + [H] | 374.7 |
| amino | NC(=O)CC=O | NC(=O)[CH]C=O + [H] | 377.1 |
| 4-methoxyphenyl | COc1ccc(C(=O)CC=O)cc1 | COc1ccc(C(=O)[CH]C=O)cc1 + [H] | 377.3 |
| methylthio | CSC(=O)CC=O | CSC(=O)[CH]C=O + [H] | 377.1 |
| 4-fluorophenyl | O=CCC(=O)c1ccc(F)cc1 | O=C[CH]C(=O)c1ccc(F)cc1 + [H] | 377.4 |
| 4-cyanophenyl | N#Cc1ccc(C(=O)CC=O)cc1 | N#Cc1ccc(C(=O)[CH]C=O)cc1 + [H] | 377.6 |

| substituent | molecule | product | bond dissociation enthalpy (kJ/mol) |
| --- | --- | --- | --- |
| hydroxymethyl | NCc1cccc(CCO)c1 | NCc1cccc([CH]CO)c1 + [H] | 377.2 |
| H | Cc1cccc(CN)c1 | [CH2]c1cccc(CN)c1 + [H] | 374.2 |
| phenyl | NCc1cccc(Cc2ccccc2)c1 | NCc1cccc([CH]c2ccccc2)c1 + [H] | 347.5 |
| aminomethyl | NCCc1cccc(CN)c1 | NC[CH]c1cccc(CN)c1 + [H] | 373.7 |
| methoxymethyl | COCCc1cccc(CN)c1 | COC[CH]c1cccc(CN)c1 + [H] | 373.2 |
| methyl | CCc1cccc(CN)c1 | C[CH]c1cccc(CN)c1 + [H] | 365.6 |
| 2-hydroxyethyl | NCc1cccc(CCCO)c1 | NCc1cccc([CH]CCO)c1 + [H] | 370.9 |
| amino | NCc1cccc(CN)c1 | N[CH]c1cccc(CN)c1 + [H] | 334.9 |
| carbamoyl | NCc1cccc(CC(N)=O)c1 | NCc1cccc([CH]C(N)=O)c1 + [H] | 359.4 |

| substituent | molecule | product | bond dissociation enthalpy (kJ/mol) |
| --- | --- | --- | --- |
| methylsulfonyl | COC(=O)CNCS(C)(=O)=O | COC(=O)C[NH] + [CH2]S(C)(=O)=O | 367.9 |
| hydroxy | COC(=O)CNCO | COC(=O)C[NH] + [CH2]O | 352.2 |
| acetyl | COC(=O)CNCC(C)=O | COC(=O)C[NH] + [CH2]C(C)=O | 324.7 |
| carboxy | COC(=O)CNCC(=O)O | COC(=O)C[NH] + [CH2]C(=O)O | 328.3 |
| bromo | COC(=O)CNCBr | COC(=O)C[NH] + [CH2]Br | 367.8 |
| vinyl | C=CCNCC(=O)OC | [CH2]C=C + COC(=O)C[NH] | 286.1 |
| formyl | COC(=O)CNCC=O | COC(=O)C[NH] + [CH2]C=O | 316.8 |
| phenyl | COC(=O)CNCc1ccccc1 | COC(=O)C[NH] + [CH2]c1ccccc1 | 298.1 |
| aminomethyl | COC(=O)CNCCN | COC(=O)C[NH] + [CH2]CN | 351.6 |
| trifluoromethyl | COC(=O)CNCC(F)(F)F | COC(=O)C[NH] + [CH2]C(F)(F)F | 354.0 |
| amino | COC(=O)CNCN | COC(=O)C[NH] + [CH2]N | 329.9 |
| isopropyl | COC(=O)CNCC(C)C | COC(=O)C[NH] + [CH2]C(C)C | 348.7 |
| nitro | COC(=O)CNC[N+](=O)[O-] | COC(=O)C[NH] + [CH2][N+](=O)[O-] | 364.0 |
| dimethylamino | COC(=O)CNCN(C)C | COC(=O)C[NH] + [CH2]N(C)C | 327.6 |
| methylthio | COC(=O)CNCSC | COC(=O)C[NH] + [CH2]SC | 326.2 |
| chloro | COC(=O)CNCCl | COC(=O)C[NH] + [CH2]Cl | 360.6 |
| carbamoyl | COC(=O)CNCC(N)=O | COC(=O)C[NH] + [CH2]C(N)=O | 341.2 |
| H | CNCC(=O)OC | [CH3] + COC(=O)C[NH] | 342.4 |
| methoxy | COCNCC(=O)OC | [CH2]OC + COC(=O)C[NH] | 355.9 |
| ethyl | CCCNCC(=O)OC | [CH2]CC + COC(=O)C[NH] | 346.6 |